**Enthalpies of isomers (computed, gas phase, 298.15 K)**

**C12H12N4O3S (±0.3 kcal/mol)**

isomer: enthalpy above the lowest of these (kcal/mol)
NS(=O)(=O)[C@H]1c2ccccc2[C@@H]1NC(=O)c1cnc[nH]1: 0.0
NS(=O)(=O)[C@H]1c2ccccc2[C@H]1NC(=O)c1cnc[nH]1: 0.7

**C7H10O2S2 (±0.5 kcal/mol)**

CCc1cscc1S(C)(=O)=O: 0.0
CCc1ccc(S(C)(=O)=O)s1: 1.1
OCCSSCc1ccco1: 6.4
C=C/C=C(\C(=O)SC)[S@](C)=O: 29.1
C#C[C@H]1CS[C@H](S(C)(=O)=O)C1: 34.4

**C11H11F3 (±0.2 kcal/mol)**

C/C(=C\Cc1ccccc1)C(F)(F)F: 0.0
C/C(=C/Cc1ccccc1)C(F)(F)F: 1.8

**C9H12 (±0.19 kcal/mol)**

CC#C[C@H]1C[C@@H]1C1CC1: 0.0
CC#C[C@H]1C[C@H]1C1CC1: 0.5

**C9H11FN2 (±0.2 kcal/mol)**

NC[C@H]1N[C@H]1c1ccc(F)cc1: 0.0
NC[C@H]1N[C@@H]1c1ccc(F)cc1: 1.6

**C12H13NO3S (±0.3 kcal/mol)**

C[S@](=O)/C(=C/c1ccc([N+](=O)[O-])cc1)C1CC1: 0.0
C[S@](=O)/C(=C\c1ccc([N+](=O)[O-])cc1)C1CC1: 3.4